**Conformers (computed, gas phase, atoms numbered as in the SMILES, hydrogens last, ±0.1 kcal/mol)**

C[S@@](=O)[C@H]1CC[C@@H](c2ccc(C#N)cc2)C1:

| conformer | shape | relative energy (kcal/mol) |
| --- | --- | --- |
| 1 | C1-S2-C4-C5 174°; C6-C7-C8-C9 -119° | 0.00 |
| 2 | C1-S2-C4-C5 178°; C6-C7-C8-C9 84° | 1.05 |
| 3 | C1-S2-C4-C5 72°; C6-C7-C8-C9 -119° | 2.71 |

C[S@@](=O)[C@H]1CC[C@H](c2ccc(C#N)cc2)C1:

| conformer | shape | relative energy (kcal/mol) |
| --- | --- | --- |
| 1 | C1-S2-C4-C5 173°; C6-C7-C8-C9 122° | 0.00 |
| 2 | C1-S2-C4-C5 172°; C6-C7-C8-C9 127° | 0.03 |
| 3 | C1-S2-C4-C5 73°; C6-C7-C8-C9 123° | 0.51 |
| 4 | C1-S2-C4-C5 -180°; C6-C7-C8-C9 168° | 1.14 |
| 5 | C1-S2-C4-C5 73°; C6-C7-C8-C9 46° | 1.18 |

CC(=O)O/C=C/CC(=O)O:

| conformer | shape | relative energy (kcal/mol) |
| --- | --- | --- |
| 1 | C1-C2-O4-C5 -179°; C2-O4-C5-C6 178°; C5-C6-C7-C8 125°; C6-C7-C8-O9 9°; C7-C8-O10-H18 -179° | 0.00 |
| 2 | C1-C2-O4-C5 -179°; C2-O4-C5-C6 -176°; C5-C6-C7-C8 116°; C6-C7-C8-O9 -122°; C7-C8-O10-H18 -179° | 0.48 |

CC(=O)O/C=C\CC(=O)O:

| conformer | shape | relative energy (kcal/mol) |
| --- | --- | --- |
| 1 | C1-C2-O4-C5 180°; C2-O4-C5-C6 -178°; C5-C6-C7-C8 144°; C6-C7-C8-O9 9°; C7-C8-O10-H18 -179° | 0.00 |
| 2 | C1-C2-O4-C5 -180°; C2-O4-C5-C6 178°; C5-C6-C7-C8 -115°; C6-C7-C8-O9 123°; C7-C8-O10-H18 180° | 0.54 |
| 3 | C1-C2-O4-C5 -179°; C2-O4-C5-C6 180°; C5-C6-C7-C8 -119°; C6-C7-C8-O9 128°; C7-C8-O10-H18 -180° | 0.54 |
| 4 | C1-C2-O4-C5 -179°; C2-O4-C5-C6 177°; C5-C6-C7-C8 -88°; C6-C7-C8-O9 8°; C7-C8-O10-H18 -179° | 0.83 |

C=CC[C@@H](C=C)OC(=O)CCF:

| conformer | shape | relative energy (kcal/mol) |
| --- | --- | --- |
| 1 | C1-C2-C3-C4 116°; C2-C3-C4-C5 178°; C3-C4-C5-C6 120°; C3-C4-O7-C8 99°; C4-O7-C8-O9 5° | 0.00 |
| 2 | C1-C2-C3-C4 116°; C2-C3-C4-C5 179°; C3-C4-C5-C6 122°; C3-C4-O7-C8 100°; C4-O7-C8-O9 4° | 0.01 |
| 3 | C1-C2-C3-C4 113°; C2-C3-C4-C5 66°; C3-C4-C5-C6 -114°; C3-C4-O7-C8 82°; C4-O7-C8-O9 0° | 0.27 |
| 4 | C1-C2-C3-C4 -116°; C2-C3-C4-C5 69°; C3-C4-C5-C6 122°; C3-C4-O7-C8 83°; C4-O7-C8-O9 0° | 0.44 |
| 5 | C1-C2-C3-C4 -108°; C2-C3-C4-C5 -60°; C3-C4-C5-C6 -112°; C3-C4-O7-C8 77°; C4-O7-C8-O9 3° | 0.48 |

CC(C)(Cc1ccccc1)[N+](=O)[O-]:

| conformer | shape | relative energy (kcal/mol) |
| --- | --- | --- |
| 1 | C1-C2-C4-C5 179°; C2-C4-C5-C6 95°; C1-C2-N11-O12 119° | 0.00 |
| 2 | C1-C2-C4-C5 -64°; C2-C4-C5-C6 90°; C1-C2-N11-O12 127° | 0.71 |